**Conformers (computed, gas phase, atoms numbered as in the SMILES, hydrogens last, ±0.004 eV)**

C=CO[C@H](/C=C/Oc1ccccc1)N(C)C:

conformer	shape	relative energy (eV)
1	C1-C2-O3-C4 12°; C2-O3-C4-C5 -84°; O3-C4-C5-C6 -2°; C5-C6-O7-C8 -150°; C6-O7-C8-C9 25°	0.000
2	C1-C2-O3-C4 14°; C2-O3-C4-C5 -88°; O3-C4-C5-C6 4°; C5-C6-O7-C8 152°; C6-O7-C8-C9 -27°	0.028
3	C1-C2-O3-C4 165°; C2-O3-C4-C5 -81°; O3-C4-C5-C6 -4°; C5-C6-O7-C8 -152°; C6-O7-C8-C9 25°	0.036
4	C1-C2-O3-C4 170°; C2-O3-C4-C5 -86°; O3-C4-C5-C6 1°; C5-C6-O7-C8 2°; C6-O7-C8-C9 -95°	0.079
5	C1-C2-O3-C4 5°; C2-O3-C4-C5 -80°; O3-C4-C5-C6 138°; C5-C6-O7-C8 -2°; C6-O7-C8-C9 -88°	0.093

CC(=O)OCC[C@H](CN)CC(C)C:

conformer	shape	relative energy (eV)
1	C1-C2-O4-C5 180°; C2-O4-C5-C6 -82°; O4-C5-C6-C7 172°; C5-C6-C7-C8 -58°; C6-C7-C8-N9 -53°	0.000
2	C1-C2-O4-C5 -179°; C2-O4-C5-C6 177°; O4-C5-C6-C7 -58°; C5-C6-C7-C8 -54°; C6-C7-C8-N9 -62°	0.047
3	C1-C2-O4-C5 179°; C2-O4-C5-C6 -180°; O4-C5-C6-C7 -173°; C5-C6-C7-C8 -52°; C6-C7-C8-N9 -55°	0.054
4	C1-C2-O4-C5 -180°; C2-O4-C5-C6 84°; O4-C5-C6-C7 -179°; C5-C6-C7-C8 68°; C6-C7-C8-N9 167°	0.071
5	C1-C2-O4-C5 179°; C2-O4-C5-C6 -77°; O4-C5-C6-C7 -50°; C5-C6-C7-C8 -57°; C6-C7-C8-N9 -56°	0.095

O=C(O)C/N=C/C=C/c1ccccc1:

conformer	shape	relative energy (eV)
1	O1-C2-O3-H15 178°; O1-C2-C4-N5 -168°; C2-C4-N5-C6 141°; N5-C6-C7-C8 -180°; C7-C8-C9-C10 4°; hydrogen bond O3-H···N5 1.96 Å	0.000
2	O1-C2-O3-H15 -1°; O1-C2-C4-N5 -29°; C2-C4-N5-C6 97°; N5-C6-C7-C8 -180°; C7-C8-C9-C10 2°	0.082
3	O1-C2-O3-H15 1°; O1-C2-C4-N5 -132°; C2-C4-N5-C6 -117°; N5-C6-C7-C8 -180°; C7-C8-C9-C10 -177°	0.092

O=C(O)C/N=C\C=C/c1ccccc1:

conformer	shape	relative energy (eV)
1	O1-C2-O3-H15 180°; O1-C2-C4-N5 -178°; C2-C4-N5-C6 173°; N5-C6-C7-C8 -169°; C7-C8-C9-C10 -144°; hydrogen bond O3-H···N5 1.90 Å	0.000
2	O1-C2-O3-H15 -180°; O1-C2-C4-N5 180°; C2-C4-N5-C6 -180°; N5-C6-C7-C8 -180°; C7-C8-C9-C10 90°; hydrogen bond O3-H···N5 1.90 Å	0.084
3	O1-C2-O3-H15 179°; O1-C2-C4-N5 -171°; C2-C4-N5-C6 153°; N5-C6-C7-C8 53°; C7-C8-C9-C10 -142°; hydrogen bond O3-H···N5 1.92 Å	0.089
4	O1-C2-O3-H15 -1°; O1-C2-C4-N5 -12°; C2-C4-N5-C6 71°; N5-C6-C7-C8 -160°; C7-C8-C9-C10 -144°	0.112

C=C(C)CC[C@H](Cl)OC(C)=O:

conformer	shape	relative energy (eV)
1	C1-C2-C4-C5 -116°; C2-C4-C5-C6 55°; C4-C5-C6-Cl7 -179°; C5-C6-O8-C9 -156°; C6-O8-C9-C10 -178°	0.000
2	C1-C2-C4-C5 -114°; C2-C4-C5-C6 176°; C4-C5-C6-Cl7 -176°; C5-C6-O8-C9 -155°; C6-O8-C9-C10 -175°	0.036
3	C1-C2-C4-C5 11°; C2-C4-C5-C6 70°; C4-C5-C6-Cl7 -176°; C5-C6-O8-C9 -156°; C6-O8-C9-C10 -177°	0.041
4	C1-C2-C4-C5 -11°; C2-C4-C5-C6 -67°; C4-C5-C6-Cl7 -63°; C5-C6-O8-C9 -90°; C6-O8-C9-C10 -177°	0.065
5	C1-C2-C4-C5 -1°; C2-C4-C5-C6 -177°; C4-C5-C6-Cl7 -66°; C5-C6-O8-C9 -92°; C6-O8-C9-C10 -178°	0.084

O=C(Cc1ccncn1)c1ccncc1COC1([N+](=O)[O-])CCC1:

conformer	shape	relative energy (eV)
1	O1-C2-C3-C4 -1°; C2-C3-C4-C5 80°; O1-C2-C10-C11 -125°; C14-C15-C16-O17 -122°; C15-C16-O17-C18 -168°	0.000
2	O1-C2-C3-C4 -2°; C2-C3-C4-C5 -95°; O1-C2-C10-C11 121°; C14-C15-C16-O17 122°; C15-C16-O17-C18 167°	0.049
3	O1-C2-C3-C4 81°; C2-C3-C4-C5 -68°; O1-C2-C10-C11 -148°; C14-C15-C16-O17 -118°; C15-C16-O17-C18 -171°	0.098
4	O1-C2-C3-C4 76°; C2-C3-C4-C5 -73°; O1-C2-C10-C11 -141°; C14-C15-C16-O17 -57°; C15-C16-O17-C18 -64°	0.104
5	O1-C2-C3-C4 -17°; C2-C3-C4-C5 68°; O1-C2-C10-C11 -117°; C14-C15-C16-O17 -130°; C15-C16-O17-C18 94°	0.125